Computed positions (Å) and forces (kJ/mol/Å, ±0.9), one bond to hydrogen stretched or pressed. Atoms in the order of the SMILES, hydrogens last

| molecule | bond | relaxed length (Å) | length (Å) | force on H, away from its neighbour (kJ/mol/Å) | energy above the relaxed shape (kJ/mol) |
| --- | --- | --- | --- | --- | --- |
| C=C[C@H](C#CC)C[C@H](C=C)B(O)O | C1–H14 | 1.081 | 1.405 | -460.7 | 100.6 |
| CN(C)CC(=O)N=[N+]=[N-] | C3–H14 | 1.089 | 1.307 | -379.2 | 50.8 |
| CC(C)[C@H]1CCN([N+](=O)[O-])C1 | C3–H17 | 1.089 | 1.416 | -431.8 | 95.7 |
| C[Si](C)(C)/C=C\[C@H]1C[C@H]1CC(=O)O | C7–H25 | 1.079 | 0.951 | 644.4 | 36.6 |
| COC/C=C/C=C\C=C/S | S10–H22 | 1.336 | 1.176 | 635.8 | 44.0 |
| C#CCCOB(O)O | O7–H14 | 0.961 | 0.884 | 503.0 | 17.7 |
| C=C[C@H](Cc1ccccc1)S/C=C/C#CC | C12–H28 | 1.083 | 1.192 | -264.0 | 15.8 |

## C=C[C@H](C#CC)C[C@H](C=C)B(O)O

atom x y z Fx Fy Fz
C1 -2.379 1.040 -1.160 -310.1 -79.3 -234.8
C2 -1.177 0.563 -1.474 -28.5 -11.4 -29.8
C3 0.059 0.786 -0.646 1.8 4.1 5.6
C4 1.124 1.382 -1.460 -4.1 -0.8 0.7
C5 2.010 1.842 -2.138 -0.8 0.3 0.6
C6 3.076 2.418 -2.951 2.5 -0.1 -2.0
C7 0.547 -0.535 -0.019 -1.9 -0.5 2.5
C8 -0.442 -1.110 0.998 0.1 0.8 -0.5
C9 -0.620 -0.207 2.181 1.6 -0.3 -0.2
C10 -1.788 0.093 2.754 -3.5 1.3 0.8
B11 -0.066 -2.581 1.459 -0.8 -0.7 1.4
O12 -0.422 -3.073 2.681 0.8 0.8 -0.9
O13 0.593 -3.401 0.596 1.5 -2.4 0.0
H14 -3.501 0.782 -1.965 367.1 85.2 265.0
H15 -2.527 1.646 -0.275 -26.7 0.6 -9.1
H16 -1.044 -0.041 -2.365 1.7 0.4 1.7
H17 -0.192 1.481 0.161 0.7 0.7 2.0
H18 3.032 3.506 -2.931 -0.3 0.6 0.1
H19 4.053 2.113 -2.580 -0.6 -0.2 -0.2
H20 2.991 2.095 -3.987 -0.3 -0.2 1.1
H21 0.731 -1.259 -0.812 0.2 -1.0 -1.3
H22 1.509 -0.351 0.466 -0.9 0.6 -1.1
H23 -1.420 -1.214 0.507 0.1 0.1 -0.2
H24 0.293 0.195 2.616 -0.4 -0.1 -0.3
H25 -2.721 -0.273 2.344 1.3 0.2 0.2
H26 -1.842 0.722 3.631 0.6 -0.8 -0.9
H27 -0.864 -2.405 3.212 -0.5 -0.5 0.5
H28 0.726 -4.275 0.971 -0.6 2.6 -0.9

## CN(C)CC(=O)N=[N+]=[N-]

atom x y z Fx Fy Fz
C1 -1.368 -1.151 -0.771 3.0 -4.3 1.4
N2 -1.037 0.258 -0.653 -28.6 -3.6 10.9
C3 -1.666 0.884 0.498 -311.9 -37.2 -41.1
C4 0.365 0.535 -0.768 2.4 6.7 1.3
C5 1.267 -0.018 0.323 3.9 2.4 -3.8
O6 0.919 -0.656 1.282 -2.2 -2.1 4.5
N7 2.629 0.332 0.056 -3.4 0.6 -1.7
N8 3.398 -0.104 0.939 4.3 -2.5 4.9
N9 4.145 -0.464 1.697 -2.7 1.7 -3.4
H10 -1.029 -1.749 0.083 -1.7 1.6 -1.8
H11 -2.449 -1.251 -0.856 -0.7 1.6 0.3
H12 -0.919 -1.552 -1.679 1.2 0.6 -0.4
H13 -1.434 1.949 0.499 -16.8 -0.1 -2.7
H14 -2.962 0.753 0.391 375.6 39.7 33.4
H15 -1.349 0.453 1.453 -22.4 -5.4 -2.0
H16 0.530 1.615 -0.794 0.9 0.5 -0.1
H17 0.744 0.145 -1.717 -1.1 -0.1 0.5

## CC(C)[C@H]1CCN([N+](=O)[O-])C1

atom x y z Fx Fy Fz
C1 -1.624 0.130 2.154 -0.6 4.2 -0.3
C2 -0.393 -0.465 1.481 -2.2 -5.1 40.6
C3 -0.416 -1.985 1.587 -14.2 -88.8 330.3
C4 -0.288 -0.022 0.027 -1.5 -9.2 -7.7
C5 -0.213 1.494 -0.190 0.2 1.6 3.8
C6 0.334 1.628 -1.603 -0.9 -3.6 -0.2
N7 1.276 0.512 -1.649 1.0 -1.6 -0.7
N8 1.775 0.153 -2.860 0.8 5.5 -2.5
O9 2.327 -0.936 -2.938 0.1 -1.8 0.1
O10 1.661 0.972 -3.765 -0.4 -3.2 3.0
C11 0.974 -0.539 -0.675 2.3 2.1 -1.1
H12 -1.698 -0.209 3.187 1.2 -0.8 -2.6
H13 -2.531 -0.183 1.633 -0.2 -0.6 0.4
H14 -1.598 1.219 2.160 0.3 -0.2 -1.4
H15 0.499 -0.093 1.998 -0.7 -0.6 -1.3
H16 0.470 -2.439 1.142 3.0 -9.6 27.5
H17 -0.478 -2.393 2.942 18.2 120.2 -414.4
H18 -1.293 -2.388 1.076 -3.7 -8.7 27.6
H19 -1.161 -0.400 -0.516 -0.6 0.0 -0.7
H20 -1.174 1.990 -0.081 0.0 -0.3 0.4
H21 0.486 1.935 0.525 -0.5 -0.8 -0.3
H22 -0.444 1.496 -2.358 -0.9 0.4 -0.5
H23 0.846 2.565 -1.798 0.6 1.4 0.8
H24 1.807 -0.646 0.023 -0.8 0.1 -0.3
H25 0.838 -1.489 -1.185 -0.4 -0.8 -0.6

## C[Si](C)(C)/C=C\[C@H]1C[C@H]1CC(=O)O

atom x y z Fx Fy Fz
C1 0.712 -1.835 -1.249 -0.4 1.7 3.3
Si2 0.267 -0.154 -1.927 -1.3 1.3 -2.0
C3 -1.536 -0.161 -2.421 0.6 2.2 -1.4
C4 1.318 0.212 -3.431 0.1 -0.9 -0.3
C5 0.494 1.261 -0.728 1.5 -2.8 2.9
C6 0.865 1.289 0.563 -4.9 8.8 2.2
C7 1.262 0.123 1.384 -296.2 457.4 300.8
C8 1.648 0.330 2.825 -3.4 2.9 2.6
C9 0.351 -0.344 2.501 -1.4 7.9 3.5
C10 -0.951 0.366 2.727 1.5 0.2 -0.8
C11 -2.009 -0.071 1.749 -1.0 2.6 1.8
O12 -1.948 -1.027 1.022 0.1 -2.2 -1.7
O13 -3.086 0.741 1.789 0.9 -0.5 1.1
H14 1.774 -1.922 -1.019 1.0 0.4 1.3
H15 0.477 -2.590 -2.002 0.0 -0.2 0.6
H16 0.134 -2.061 -0.352 0.8 0.5 -0.9
H17 -1.859 0.824 -2.765 0.7 -2.0 0.8
H18 -2.155 -0.450 -1.572 -0.6 0.0 0.6
H19 -1.715 -0.872 -3.230 -0.3 -0.6 -0.3
H20 1.158 -0.537 -4.209 0.4 0.7 0.9
H21 1.077 1.188 -3.854 -0.2 -0.3 0.3
H22 2.379 0.212 -3.179 -0.3 0.0 -0.2
H23 0.240 2.234 -1.149 0.5 0.8 -0.4
H24 0.873 2.246 1.079 -0.4 1.1 -0.9
H25 1.710 -0.576 0.921 302.7 -474.9 -313.3
H26 1.600 1.346 3.195 -0.6 -0.1 0.8
H27 2.449 -0.264 3.235 0.5 -1.1 -0.6
H28 0.310 -1.415 2.638 1.1 -1.7 -0.8
H29 -0.843 1.447 2.641 0.0 -0.6 0.6
H30 -1.340 0.177 3.730 -0.7 -0.7 0.7
H31 -3.720 0.380 1.156 -0.6 0.2 -1.0

## COC/C=C/C=C\C=C/S

atom x y z Fx Fy Fz
C1 0.275 0.989 3.858 -0.9 0.5 0.0
O2 0.323 0.713 2.478 -0.6 -0.9 0.3
C3 1.520 1.171 1.905 3.4 0.3 -0.2
C4 1.559 0.861 0.447 -2.4 -0.9 -0.6
C5 0.587 0.222 -0.219 2.2 1.7 2.4
C6 0.667 -0.051 -1.638 0.9 -1.0 -3.5
C7 -0.253 -0.716 -2.373 -0.5 -0.6 0.7
C8 -1.461 -1.316 -1.855 1.2 1.3 0.1
C9 -2.453 -1.865 -2.581 -8.0 -4.1 3.5
S10 -2.631 -1.964 -4.318 -448.3 -410.4 160.7
H11 0.339 2.065 4.047 0.2 0.5 0.1
H12 -0.674 0.617 4.231 0.2 -0.2 -0.3
H13 1.093 0.492 4.388 0.5 -0.3 0.3
H14 1.621 2.255 2.055 -0.4 0.0 0.2
H15 2.382 0.704 2.405 -1.3 0.3 -0.7
H16 2.449 1.191 -0.078 0.0 0.2 -0.2
H17 -0.288 -0.090 0.332 -0.9 -0.3 0.9
H18 1.551 0.318 -2.147 -0.9 -0.2 0.7
H19 -0.049 -0.836 -3.429 -1.8 0.5 -2.9
H20 -1.589 -1.347 -0.781 -0.2 -0.3 -1.5
H21 -3.291 -2.322 -2.075 1.9 1.0 0.7
H22 -1.791 -1.197 -4.617 455.7 413.2 -160.7

## C#CCCOB(O)O

atom x y z Fx Fy Fz
C1 0.813 0.577 -2.319 5.0 2.6 -2.9
C2 -0.169 0.182 -1.742 -4.3 -0.7 3.2
C3 -1.333 -0.325 -1.018 1.5 -0.9 -1.1
C4 -0.977 -0.890 0.353 0.2 -0.5 -2.8
O5 -0.639 0.124 1.273 5.8 0.5 0.2
B6 0.655 0.459 1.561 -3.4 4.9 12.6
O7 1.746 0.104 0.815 97.0 131.3 464.6
O8 0.836 1.190 2.696 3.3 -0.3 -2.1
H9 1.664 0.942 -2.839 -1.2 -0.9 1.0
H10 -1.803 -1.112 -1.609 -0.6 0.0 0.4
H11 -2.064 0.473 -0.889 -0.4 0.2 0.4
H12 -0.170 -1.620 0.259 0.1 -0.2 -0.5
H13 -1.849 -1.402 0.755 -0.8 -0.2 0.8
H14 1.552 -0.126 -0.016 -99.6 -135.4 -474.2
H15 1.754 1.444 2.795 -2.7 -0.4 0.4

## C=C[C@H](Cc1ccccc1)S/C=C/C#CC

atom x y z Fx Fy Fz
C1 1.024 0.747 -1.437 1.4 1.7 -0.1
C2 0.259 -0.334 -1.298 -1.8 -3.7 -1.5
C3 -0.289 -0.805 0.006 3.2 0.4 1.7
C4 0.064 -2.270 0.295 -0.6 2.1 -1.1
C5 1.546 -2.456 0.469 -1.4 0.7 0.5
C6 2.336 -2.958 -0.562 1.1 -1.2 -1.9
C7 3.712 -3.093 -0.403 -2.4 -0.5 -0.8
C8 4.315 -2.723 0.793 -1.0 0.7 -0.8
C9 3.535 -2.218 1.828 -0.9 0.9 2.3
C10 2.161 -2.088 1.666 2.0 -2.0 -1.4
S11 -2.116 -0.705 0.010 2.7 6.0 -4.2
C12 -2.339 1.013 -0.183 171.7 111.5 -140.7
C13 -3.395 1.664 0.330 2.7 9.9 -4.7
C14 -3.635 3.047 0.090 -1.5 0.9 0.1
C15 -3.860 4.221 -0.093 -0.3 -1.7 0.1
C16 -4.126 5.637 -0.319 1.1 0.6 3.0
H17 1.398 1.053 -2.403 0.0 -0.4 0.0
H18 1.302 1.348 -0.580 0.1 -0.2 0.1
H19 -0.015 -0.926 -2.166 0.8 1.1 1.5
H20 0.080 -0.176 0.818 -0.8 -0.6 -1.4
H21 -0.300 -2.889 -0.528 0.1 -0.8 0.1
H22 -0.462 -2.584 1.198 -0.4 -0.2 0.4
H23 1.871 -3.247 -1.496 0.7 0.3 1.2
H24 4.310 -3.488 -1.212 0.6 0.0 -0.5
H25 5.382 -2.828 0.918 1.9 -0.1 0.5
H26 3.996 -1.933 2.764 -0.1 -0.2 -0.4
H27 1.557 -1.703 2.478 -0.5 0.9 1.5
H28 -1.536 1.581 -0.857 -179.1 -123.9 149.3
H29 -4.109 1.134 0.949 1.4 -1.7 0.1
H30 -3.515 6.017 -1.135 0.3 0.5 -0.7
H31 -5.172 5.797 -0.573 -0.6 0.0 -0.3
H32 -3.902 6.220 0.574 -0.4 -0.8 -1.9